Conformers, computed (gas phase, atoms numbered as in the SMILES, hydrogens last, ±0.1 kcal/mol)

C#Cc1occc1C[C@@H](OCO)C(F)(F)F:

conformer: shape | relative energy (kcal/mol)
1: C6-C7-C8-C9 -86°; C7-C8-C9-O10 61°; C8-C9-O10-C11 -114°; C9-O10-C11-O12 -64°; O10-C11-O12-H25 -60° | 0.00
2: C6-C7-C8-C9 78°; C7-C8-C9-O10 66°; C8-C9-O10-C11 -112°; C9-O10-C11-O12 -65°; O10-C11-O12-H25 -60° | 0.30
3: C6-C7-C8-C9 108°; C7-C8-C9-O10 175°; C8-C9-O10-C11 -136°; C9-O10-C11-O12 68°; O10-C11-O12-H25 66° | 1.58
4: C6-C7-C8-C9 -62°; C7-C8-C9-O10 172°; C8-C9-O10-C11 -136°; C9-O10-C11-O12 68°; O10-C11-O12-H25 67° | 1.81
5: C6-C7-C8-C9 -62°; C7-C8-C9-O10 166°; C8-C9-O10-C11 -98°; C9-O10-C11-O12 -65°; O10-C11-O12-H25 -61° | 2.27

CN(CNc1ncccn1)[C@@]1(C(F)(F)F)C[N@]1B(O)O:

1: C1-N2-C3-N4 70°; N2-C3-N4-C5 68°; C3-N4-C5-N6 -165°; C1-N2-C11-C12 68°; N2-C11-C12-F13 174° | 0.00
2: C1-N2-C3-N4 -70°; N2-C3-N4-C5 98°; C3-N4-C5-N6 -171°; C1-N2-C11-C12 -65°; N2-C11-C12-F13 180° | 0.83
3: C1-N2-C3-N4 -62°; N2-C3-N4-C5 93°; C3-N4-C5-N6 10°; C1-N2-C11-C12 -98°; N2-C11-C12-F13 -179° | 1.15
4: C1-N2-C3-N4 -168°; N2-C3-N4-C5 68°; C3-N4-C5-N6 22°; C1-N2-C11-C12 -67°; N2-C11-C12-F13 -178°; hydrogen bond N4-H···O20 2.18 Å | 2.52
5: C1-N2-C3-N4 73°; N2-C3-N4-C5 -101°; C3-N4-C5-N6 -8°; C1-N2-C11-C12 -135°; N2-C11-C12-F13 67° | 3.29

CCOc1csc(C(=O)C[C@@H]2C[C@@H]2NC2CCC2)n1:

1: C1-C2-O3-C4 180°; C2-O3-C4-C5 179°; S6-C7-C8-O9 -1°; C7-C8-C10-C11 173°; C8-C10-C11-C12 142° | 0.00
2: C1-C2-O3-C4 179°; C2-O3-C4-C5 -178°; S6-C7-C8-O9 0°; C7-C8-C10-C11 86°; C8-C10-C11-C12 152° | 0.86
3: C1-C2-O3-C4 -81°; C2-O3-C4-C5 -177°; S6-C7-C8-O9 7°; C7-C8-C10-C11 97°; C8-C10-C11-C12 -74° | 1.16
4: C1-C2-O3-C4 -81°; C2-O3-C4-C5 179°; S6-C7-C8-O9 4°; C7-C8-C10-C11 98°; C8-C10-C11-C12 -74° | 1.36
5: C1-C2-O3-C4 79°; C2-O3-C4-C5 -178°; S6-C7-C8-O9 -2°; C7-C8-C10-C11 178°; C8-C10-C11-C12 -82° | 1.99